# Bonds broken and formed, calculated (isolated molecules, 298.15 K, bond dissociation enthalpies in kJ/mol, ±2 kJ/mol)

CC(C)N1CCCO1 + OO (hydrogen peroxide) → O (water) + CC(C)(O)N1CCCO1
Broken: H-C in CC(C)N1CCCO1 396, O-O in OO (hydrogen peroxide) 210
Formed: H-O in O (water) 496, C-O in CC(C)(O)N1CCCO1 409
ΔH = 606 - 905 = -299 kJ/mol

CC(=O)CC(C)(C)F + ClCl (chlorine) → CC(=O)Cl (acetyl chloride) + CC(C)(F)CCl
Broken: C-C in CC(=O)CC(C)(C)F 353, Cl-Cl in ClCl (chlorine) 242
Formed: C-Cl in CC(=O)Cl (acetyl chloride) 352, C-Cl in CC(C)(F)CCl 357
ΔH = 595 - 709 = -114 kJ/mol